Vibrations of C=C[C@H](N)c1ccc(S(N)(=O)=O)c(C(=O)O)c1, C10H12N2O4S, computed (gas phase, harmonic)

Harmonic vibrations (cm^-1): 20, 44, 52, 80, 113, 132, 142, 165, 186, 218, 238, 278, 284, 299, 323, 340, 377, 396, 404, 424, 459, 486, 513, 550, 581, 593, 629, 644, 652, 682, 708, 738, 769, 799, 857, 873, 903, 922, 946, 947, 957, 998, 1017, 1069, 1095, 1118, 1121, 1140, 1168, 1191, 1209, 1236, 1252, 1289, 1308, 1322, 1346, 1372, 1398, 1401, 1441, 1462, 1519, 1557, 1621, 1642, 1655, 1691, 1796, 2984, 3144, 3161, 3180, 3219, 3220, 3239, 3498, 3514, 3591, 3644, 3768
Zero-point energy: 139.1 kcal/mol
Entropy at 298.15 K (vibrations below 60 cm^-1 counted as 60): 540.9 J/(mol K)
Rotational constants (GHz): 0.765, 0.264, 0.219